Calculated positions (pm) and forces (nN, ±0.014), distorted molecules. Atoms in the order of the SMILES, hydrogens last

**COC(=O)Cc1cccc(P(=O)(OC)OC)c1**

Energy above the relaxed shape: 26 zJ

C1: at (4.7, 186.2, 397.3); force (-0.026, 0.014, 0.014)
O2: at (13.9, 213.0, 256.9); force (0.002, -0.039, 0.049)
C3: at (139.0, 231.9, 212.2); force (-0.197, 0.099, -0.046)
O4: at (236.3, 230.9, 283.0); force (0.030, -0.008, -0.029)
C5: at (141.4, 248.8, 62.3); force (-3.146, 1.824, -1.189)
C6: at (148.7, 113.1, -3.5); force (-0.149, 0.079, -0.036)
C7: at (270.5, 45.0, -10.5); force (0.025, 0.082, 0.049)
C8: at (277.8, -81.4, -67.2); force (-0.043, -0.039, -0.027)
C9: at (163.2, -141.9, -118.0); force (-0.048, 0.037, 0.004)
C10: at (41.3, -74.7, -111.6); force (0.068, -0.044, 0.001)
P11: at (-104.8, -154.8, -174.8); force (-0.007, 0.026, 0.007)
O12: at (-83.4, -292.6, -218.6); force (0.003, -0.012, -0.003)
O13: at (-156.9, -52.1, -282.2); force (0.013, 0.010, -0.010)
C14: at (-273.5, -86.7, -358.3); force (-0.001, -0.054, 0.040)
O15: at (-216.4, -138.7, -62.6); force (-0.008, -0.019, 0.025)
C16: at (-213.3, -230.3, 47.6); force (-0.001, 0.012, -0.036)
C17: at (34.4, 52.3, -53.8); force (-0.023, -0.017, -0.011)
H18: at (44.9, 269.5, 454.4); force (0.001, -0.007, -0.008)
H19: at (-100.9, 173.1, 417.5); force (0.017, 0.003, -0.001)
H20: at (60.2, 96.0, 422.0); force (0.009, -0.003, 0.001)
H21: at (42.8, 306.6, 26.9); force (3.535, -2.044, 1.282)
H22: at (229.2, 308.0, 37.4); force (-0.094, 0.075, -0.044)
H23: at (359.4, 91.7, 29.9); force (-0.007, -0.012, -0.011)
H24: at (372.7, -132.9, -72.0); force (0.021, -0.010, 0.001)
H25: at (166.7, -240.4, -162.5); force (0.006, 0.004, 0.000)
H26: at (-282.1, -12.5, -436.7); force (-0.001, 0.037, -0.033)
H27: at (-361.5, -83.9, -294.4); force (-0.009, 0.002, -0.005)
H28: at (-262.0, -185.8, -401.5); force (0.004, 0.003, 0.001)
H29: at (-127.0, -209.7, 110.8); force (0.008, 0.000, 0.010)
H30: at (-208.9, -332.6, 11.2); force (-0.007, -0.004, 0.001)
H31: at (-304.5, -214.0, 103.9); force (0.000, 0.001, 0.006)
H32: at (-60.8, 103.7, -48.1); force (0.023, 0.003, -0.002)

**O=C(O)CC/N=C\OC(F)(F)F**

Energy above the relaxed shape: 261 zJ

O1: at (18.4, -69.4, -176.8); force (13.613, -8.435, 3.565)
C2: at (-72.4, -15.8, -210.8); force (-13.961, 9.205, -0.227)
O3: at (-98.8, 33.4, -332.6); force (-1.619, 0.431, -0.292)
C4: at (-187.9, 24.8, -105.6); force (4.674, 4.857, -3.943)
C5: at (-137.4, 12.0, 32.6); force (0.558, -3.835, 3.246)
N6: at (-36.7, 110.5, 67.0); force (3.328, -0.468, -0.259)
C7: at (78.4, 78.0, 112.6); force (-6.047, -0.622, -0.760)
O8: at (108.4, -52.5, 155.4); force (-10.145, 1.858, -3.905)
C9: at (221.2, -73.7, 194.6); force (11.665, -1.543, 4.508)
F10: at (234.1, -202.6, 234.2); force (0.212, 2.391, -0.230)
F11: at (316.9, -49.6, 97.7); force (-1.101, -0.307, 2.140)
F12: at (255.0, 12.0, 305.4); force (-0.274, -2.684, -2.905)
H13: at (-33.6, 4.4, -395.1); force (1.169, -0.474, -0.630)
H14: at (-213.6, 133.2, -126.9); force (0.160, -2.103, 0.222)
H15: at (-264.7, -36.0, -135.1); force (-3.715, -2.331, -0.042)
H16: at (-220.0, 26.8, 103.6); force (0.239, 0.067, -0.332)
H17: at (-99.7, -94.8, 51.7); force (-0.776, 2.236, -0.535)
H18: at (148.9, 148.7, 140.9); force (2.018, 1.757, 0.384)

**N/C(O)=C\C(=O)COC(F)(F)F**

Energy above the relaxed shape: 36 zJ

N1: at (78.8, 161.3, -259.4); force (0.924, -0.755, 0.208)
C2: at (139.5, 75.6, -175.5); force (-3.673, 1.749, 0.263)
O3: at (264.2, 53.4, -207.1); force (2.598, -1.532, 0.806)
C4: at (74.9, 21.8, -65.2); force (0.640, 0.035, 0.089)
C5: at (-60.7, 51.8, -35.5); force (1.149, -0.725, -1.422)
O6: at (-131.9, 124.0, -105.7); force (-0.855, 0.519, 0.111)
C7: at (-126.9, -13.7, 82.3); force (2.028, 1.039, 0.603)
O8: at (-29.5, -85.7, 163.2); force (0.563, 2.543, -3.151)
C9: at (-82.1, -155.2, 257.3); force (-0.899, -4.221, 2.103)
F10: at (-158.3, -86.3, 339.2); force (-0.595, 1.070, 1.230)
F11: at (14.6, -215.4, 327.3); force (-0.137, 0.647, -0.084)
F12: at (-161.8, -256.0, 212.3); force (0.193, 0.337, -0.310)
H13: at (-18.8, 181.3, -241.1); force (-0.019, -0.018, -0.025)
H14: at (131.3, 193.7, -338.8); force (-0.376, 0.062, 0.122)
H15: at (302.0, -5.0, -138.5); force (-0.186, 0.627, -0.968)
H16: at (130.3, -40.3, 2.3); force (0.272, -0.320, 0.100)
H17: at (-203.3, -78.2, 50.1); force (-1.341, -1.613, -0.829)
H18: at (-172.2, 66.4, 136.8); force (-0.286, 0.556, 1.153)

**C=C/C=C(\C(C)=O)C(=O)c1ccc(N)cc1**

Energy above the relaxed shape: 93 zJ

C1: at (-248.0, 307.8, 139.3); force (1.450, -0.575, -0.293)
C2: at (-117.7, 301.8, 102.8); force (-1.943, 1.618, 0.354)
C3: at (-51.6, 178.2, 94.1); force (0.637, -4.704, -0.328)
C4: at (77.2, 146.7, 59.9); force (-0.279, 5.158, -0.504)
C5: at (180.0, 252.6, 21.9); force (-1.811, 2.690, 1.199)
C6: at (299.2, 214.8, -58.3); force (-1.831, -1.941, -0.445)
O7: at (163.1, 370.7, 54.1); force (0.078, -1.979, -0.401)
C8: at (126.6, 14.6, 63.1); force (-0.098, -7.852, 1.005)
O9: at (232.0, -18.6, 117.1); force (0.235, 1.888, -0.346)
C10: at (43.3, -104.7, 11.6); force (0.500, 5.440, -1.000)
C11: at (72.7, -229.6, 53.3); force (0.962, -3.822, 1.395)
C12: at (1.7, -337.7, 2.3); force (0.365, -1.529, -0.161)
C13: at (-96.3, -322.6, -96.2); force (0.684, 1.990, 1.978)
N14: at (-161.3, -428.9, -148.9); force (-1.467, -2.216, -0.772)
C15: at (-126.9, -191.9, -134.1); force (-0.050, 0.110, -1.956)
C16: at (-52.9, -85.4, -87.2); force (-0.740, -1.302, 1.050)
H17: at (-298.1, 401.6, 148.3); force (-0.455, 0.511, -0.027)
H18: at (-301.5, 216.8, 161.5); force (-0.250, -0.065, 0.168)
H19: at (-65.1, 391.2, 78.6); force (0.543, 0.697, -0.034)
H20: at (-116.5, 88.7, 115.7); force (1.073, 1.479, -0.212)
H21: at (363.7, 163.0, 9.4); force (1.176, -0.470, 0.283)
H22: at (268.4, 143.3, -136.7); force (0.518, 0.438, 0.345)
H23: at (340.7, 303.0, -99.3); force (0.879, 1.098, -0.535)
H24: at (152.9, -249.2, 125.9); force (-0.810, 0.534, -0.591)
H25: at (22.9, -441.1, 32.3); force (0.213, 0.859, 0.184)
H26: at (-252.0, -409.6, -188.6); force (0.292, -0.029, -0.010)
H27: at (-162.0, -514.7, -94.7); force (0.202, 0.632, -0.276)
H28: at (-198.8, -175.1, -214.4); force (0.015, -0.071, 0.428)
H29: at (-77.7, 11.5, -121.1); force (-0.092, 1.410, -0.497)

**C#CCC(=O)CSC**

Energy above the relaxed shape: 55 zJ

C1: at (51.0, 176.0, 303.0); force (-0.153, 0.015, -0.321)
C2: at (14.3, 172.0, 189.0); force (0.125, 0.099, -0.516)
C3: at (-23.1, 161.6, 49.2); force (-2.476, -4.806, 1.773)
C4: at (55.2, 48.0, -19.2); force (2.320, 1.200, -4.816)
O5: at (122.7, 74.1, -123.6); force (-3.100, -1.489, 5.087)
C6: at (40.0, -95.0, 32.4); force (-0.479, 1.512, -2.694)
S7: at (-115.2, -161.7, -39.7); force (0.736, 0.335, -0.695)
C8: at (-65.3, -174.6, -216.0); force (1.355, 0.252, 1.882)
H9: at (81.3, 183.2, 402.3); force (0.405, 0.055, 1.366)
H10: at (-7.9, 249.1, -1.8); force (0.730, 3.330, -2.061)
H11: at (-134.0, 136.4, 46.6); force (1.970, 0.315, -0.304)
H12: at (26.0, -93.9, 137.2); force (0.020, -0.384, 1.725)
H13: at (123.6, -154.5, -2.6); force (0.161, -0.116, 0.369)
H14: at (16.6, -245.4, -225.0); force (-0.127, -0.193, -0.013)
H15: at (-33.0, -80.5, -257.9); force (-0.049, 0.596, 0.153)
H16: at (-151.1, -209.2, -266.7); force (-1.438, -0.721, -0.931)

**CC(=O)OC(=C=O)Cc1ccc(N)cc1**

Energy above the relaxed shape: 1221 zJ

C1: at (-368.3, -81.5, 145.5); force (4.637, -2.322, -2.936)
C2: at (-223.1, -123.9, 202.4); force (-3.867, 7.592, -5.437)
O3: at (-196.5, -217.9, 264.3); force (1.507, -3.762, 2.505)
O4: at (-129.9, -22.7, 164.6); force (-1.340, -4.349, 1.887)
C5: at (-0.6, -57.7, 208.0); force (-1.739, 6.618, -3.572)
C6: at (38.3, -151.8, 283.2); force (5.414, -12.971, 8.932)
O7: at (91.5, -246.3, 351.5); force (-4.375, 8.612, -6.038)
C8: at (89.3, 54.0, 169.1); force (2.709, 2.804, -1.211)
C9: at (97.6, 74.9, 8.0); force (12.631, -38.188, 23.532)
C10: at (71.2, 171.1, -44.5); force (-8.997, 27.934, -21.772)
C11: at (73.1, 178.2, -185.5); force (0.917, -4.256, -7.797)
C12: at (121.3, 52.6, -270.8); force (-5.573, 18.670, 3.795)
N13: at (130.8, 73.4, -407.0); force (4.218, -8.255, -1.340)
C14: at (174.3, -30.9, -188.3); force (3.551, -12.148, 1.337)
C15: at (163.4, -51.0, -49.6); force (-8.162, 21.615, -9.817)
H16: at (-436.1, -136.1, 204.8); force (-1.593, -0.939, 0.515)
H17: at (-380.9, 23.4, 155.7); force (-0.110, 1.360, 0.160)
H18: at (-374.2, -108.7, 30.7); force (0.205, 0.638, 3.943)
H19: at (192.3, 36.9, 210.8); force (-1.318, -0.131, -1.043)
H20: at (62.6, 153.7, 214.8); force (-0.562, -1.726, -0.462)
H21: at (19.8, 250.7, -6.8); force (-1.367, 3.392, 2.787)
H22: at (34.7, 256.1, -257.3); force (0.470, -0.445, 2.607)
H23: at (153.8, 159.0, -449.4); force (-0.074, 2.486, 0.711)
H24: at (215.5, 9.0, -431.6); force (-3.419, 2.082, -0.398)
H25: at (205.9, -116.3, -252.0); force (1.295, -0.540, 1.438)
H26: at (192.0, -129.8, -15.4); force (4.942, -13.771, 7.672)